Conformers of COC[C@H](O)/C=C\Cl (calculated, isolated molecules, atoms numbered as in the SMILES, hydrogens last, from a machine-learned potential, ±0.4 kJ/mol)

| conformer | shape | ΔE (kJ/mol) |
| --- | --- | --- |
| 1 | C1-O2-C3-C4 175°; O2-C3-C4-O5 -58°; C3-C4-O5-H15 48°; C3-C4-C6-C7 -84°; hydrogen bond O5-H···O2 2.25 Å | 0.00 |
| 2 | C1-O2-C3-C4 -176°; O2-C3-C4-O5 58°; C3-C4-O5-H15 -44°; C3-C4-C6-C7 -88°; hydrogen bond O5-H···O2 2.24 Å | 3.96 |
| 3 | C1-O2-C3-C4 -179°; O2-C3-C4-O5 -176°; C3-C4-O5-H15 -178°; C3-C4-C6-C7 -126° | 11.49 |
| 4 | C1-O2-C3-C4 107°; O2-C3-C4-O5 54°; C3-C4-O5-H15 -42°; C3-C4-C6-C7 -84°; hydrogen bond O5-H···O2 2.22 Å | 11.72 |
| 5 | C1-O2-C3-C4 -177°; O2-C3-C4-O5 71°; C3-C4-O5-H15 -177°; C3-C4-C6-C7 -119° | 12.44 |